A distorted molecule: calculated forces (kJ/mol/nm, ±9) and positions (nm); atoms in the order of the SMILES, hydrogens last

## CC(C)(C)/C=C/C=C\c1ccc(N)cc1

Energy above the relaxed shape: 282.8 kJ/mol

atom Fx Fy Fz x y z
C1 -458 -1485 2761 -0.1600 0.2194 0.0674
C2 -5264 4413 1931 -0.1982 0.2124 -0.0756
C3 2198 -4890 -4997 -0.1691 0.3521 -0.1359
C4 1945 1946 -1184 -0.3651 0.2041 -0.0738
C5 2989 -4292 -243 -0.1511 0.1075 -0.1519
C6 460 -640 -1590 -0.0716 0.0068 -0.1026
C7 -1417 3509 2775 -0.0215 -0.1119 -0.1960
C8 -739 -688 -1907 0.0699 -0.1959 -0.1475
C9 -1011 -6422 -1197 0.1440 -0.1991 -0.0245
C10 584 1119 2116 0.1747 -0.3334 0.0245
C11 -2383 4831 -3553 0.2518 -0.3453 0.1477
C12 -570 901 -3782 0.2960 -0.2278 0.2139
N13 416 -2720 1656 0.3792 -0.2354 0.3185
C14 552 -1805 3116 0.2798 -0.1026 0.1447
C15 953 6908 -775 0.1996 -0.0987 0.0361
H16 272 1393 -1084 -0.1895 0.1245 0.1283
H17 288 -631 -817 -0.2046 0.3052 0.1244
H18 734 232 51 -0.0536 0.2241 0.0793
H19 -2055 3422 2236 -0.2084 0.4323 -0.0953
H20 409 367 2005 -0.1997 0.3459 -0.2497
H21 110 428 62 -0.0602 0.3579 -0.1396
H22 389 322 -52 -0.4112 0.2860 -0.0185
H23 -504 -2472 1152 -0.4000 0.1194 -0.0287
H24 132 72 -198 -0.4051 0.2060 -0.1748
H25 -425 172 -866 -0.1741 0.1005 -0.2551
H26 -550 -171 -1155 -0.0341 0.0090 0.0030
H27 448 -467 261 -0.0728 -0.1137 -0.2924
H28 469 -364 67 0.0842 -0.2794 -0.2144
H29 442 736 181 0.1310 -0.4243 -0.0211
H30 839 -4200 1840 0.2664 -0.4343 0.1858
H31 20 1113 734 0.3890 -0.1574 0.3766
H32 609 885 -86 0.3587 -0.3216 0.3713
H33 -228 253 -777 0.3238 -0.0198 0.2006
H34 348 -1778 1319 0.1851 0.0040 -0.0196